Conformers, calculated (gas phase, atoms numbered as in the SMILES, hydrogens last, ±0.1 kcal/mol)

CN(C)c1nc(F)c(/C=N\O)c(S(C)(=O)=O)c1Br:

conformer	shape	ΔE (kcal/mol)
1	C1-N2-C4-N5 -127°; C6-C8-C9-N10 -76°; C9-N10-O11-H26 176°; C8-C12-S13-C14 -94°	0.00
2	C1-N2-C4-N5 -127°; C6-C8-C9-N10 60°; C9-N10-O11-H26 180°; C8-C12-S13-C14 -106°	1.50

CN(C)c1nc(F)c2cc(/C=N/[C@]3(C#N)CNCO3)nnc2c1Cl:

conformer	shape	ΔE (kcal/mol)
1	C1-N2-C4-N5 12°; C9-C10-C11-N12 -6°; C11-N12-C13-C14 -130°	0.00
2	C1-N2-C4-N5 -12°; C9-C10-C11-N12 -6°; C11-N12-C13-C14 -128°	0.04
3	C1-N2-C4-N5 -12°; C9-C10-C11-N12 -6°; C11-N12-C13-C14 -124°	0.43

CN(C)c1nc(F)c2cc(/C=N\[C@]3(C#N)CNCO3)nnc2c1Cl:

conformer	shape	ΔE (kcal/mol)
1	C1-N2-C4-N5 12°; C9-C10-C11-N12 -30°; C11-N12-C13-C14 -49°	0.00
2	C1-N2-C4-N5 -139°; C9-C10-C11-N12 122°; C11-N12-C13-C14 -134°	0.71
3	C1-N2-C4-N5 141°; C9-C10-C11-N12 26°; C11-N12-C13-C14 -85°	1.09
4	C1-N2-C4-N5 -141°; C9-C10-C11-N12 28°; C11-N12-C13-C14 -86°	1.13
5	C1-N2-C4-N5 -12°; C9-C10-C11-N12 -149°; C11-N12-C13-C14 44°	1.32

CN(C)c1nc(N)c(C(F)(F)F)[nH]1:

conformer	shape	ΔE (kcal/mol)
1	C1-N2-C4-N5 -20°; N5-C6-N7-H20 -157°; C6-C8-C9-F10 -137°	0.00
2	C1-N2-C4-N5 22°; N5-C6-N7-H20 -156°; C6-C8-C9-F10 -135°	0.12

CN(C)c1nc(S(N)(=O)=O)cnc1Br:

conformer	shape	ΔE (kcal/mol)
1	C1-N2-C4-N5 125°; N5-C6-S7-N8 -61°; C6-S7-N8-H21 -120°	0.00
2	C1-N2-C4-N5 -125°; N5-C6-S7-N8 -63°; C6-S7-N8-H21 -116°	0.03
3	C1-N2-C4-N5 127°; N5-C6-S7-N8 180°; C6-S7-N8-H21 118°	1.46

CN(C)c1nc([Si](C)(C)COC(F)(F)F)no1:

conformer	shape	ΔE (kcal/mol)
1	C1-N2-C4-N5 165°; N5-C6-Si7-C8 -61°; C6-Si7-C10-O11 179°; Si7-C10-O11-C12 -180°; C10-O11-C12-F13 60°	0.00
2	C1-N2-C4-N5 14°; N5-C6-Si7-C8 177°; C6-Si7-C10-O11 -176°; Si7-C10-O11-C12 -179°; C10-O11-C12-F13 -60°	0.00
3	C1-N2-C4-N5 13°; N5-C6-Si7-C8 -68°; C6-Si7-C10-O11 -177°; Si7-C10-O11-C12 178°; C10-O11-C12-F13 180°	0.02
4	C1-N2-C4-N5 165°; N5-C6-Si7-C8 68°; C6-Si7-C10-O11 -68°; Si7-C10-O11-C12 171°; C10-O11-C12-F13 59°	0.33
5	C1-N2-C4-N5 167°; N5-C6-Si7-C8 -61°; C6-Si7-C10-O11 66°; Si7-C10-O11-C12 -177°; C10-O11-C12-F13 61°	0.43